**Calculated conformers (isolated molecules, atoms numbered as in the SMILES, hydrogens last, machine-learned potential, ±0.1 kcal/mol)**

**C=CCSC(=O)CS(C)(=O)=O**

conformer: shape | ΔE (kcal/mol)
1: C1-C2-C3-S4 114°; C2-C3-S4-C5 -80°; C3-S4-C5-O6 -5°; S4-C5-C7-S8 -107°; C5-C7-S8-C9 -65° | 0.00
2: C1-C2-C3-S4 -116°; C2-C3-S4-C5 -80°; C3-S4-C5-O6 0°; S4-C5-C7-S8 112°; C5-C7-S8-C9 68° | 0.06
3: C1-C2-C3-S4 113°; C2-C3-S4-C5 164°; C3-S4-C5-O6 1°; S4-C5-C7-S8 112°; C5-C7-S8-C9 68° | 0.62
4: C1-C2-C3-S4 113°; C2-C3-S4-C5 161°; C3-S4-C5-O6 -2°; S4-C5-C7-S8 -110°; C5-C7-S8-C9 -68° | 0.63
5: C1-C2-C3-S4 109°; C2-C3-S4-C5 -81°; C3-S4-C5-O6 -7°; S4-C5-C7-S8 -111°; C5-C7-S8-C9 48° | 1.83

**C=CCSC(=O)Cc1ccc(Cl)cc1**

1: C1-C2-C3-S4 115°; C2-C3-S4-C5 81°; C3-S4-C5-O6 4°; S4-C5-C7-C8 100°; C5-C7-C8-C9 82° | 0.00
2: C1-C2-C3-S4 116°; C2-C3-S4-C5 78°; C3-S4-C5-O6 3°; S4-C5-C7-C8 92°; C5-C7-C8-C9 -112° | 0.02
3: C1-C2-C3-S4 -114°; C2-C3-S4-C5 -82°; C3-S4-C5-O6 1°; S4-C5-C7-C8 97°; C5-C7-C8-C9 70° | 0.10
4: C1-C2-C3-S4 4°; C2-C3-S4-C5 -81°; C3-S4-C5-O6 -9°; S4-C5-C7-C8 -88°; C5-C7-C8-C9 -72° | 0.53

**C=CCSC(C)=O**

1: C1-C2-C3-S4 112°; C2-C3-S4-C5 -83°; C3-S4-C5-C6 174° | 0.00
2: C1-C2-C3-S4 116°; C2-C3-S4-C5 81°; C3-S4-C5-C6 180° | 0.00
3: C1-C2-C3-S4 -116°; C2-C3-S4-C5 -82°; C3-S4-C5-C6 -178° | 0.03
4: C1-C2-C3-S4 115°; C2-C3-S4-C5 80°; C3-S4-C5-C6 -178° | 0.20
5: C1-C2-C3-S4 0°; C2-C3-S4-C5 180°; C3-S4-C5-C6 -180° | 1.93

**CC#CCC(=O)SCC**

1: C3-C4-C5-O6 90°; C4-C5-S7-C8 176°; C5-S7-C8-C9 -80° | 0.00
2: C3-C4-C5-O6 93°; C4-C5-S7-C8 175°; C5-S7-C8-C9 -79° | 0.01
3: C3-C4-C5-O6 -96°; C4-C5-S7-C8 -179°; C5-S7-C8-C9 -80° | 0.17
4: C3-C4-C5-O6 -15°; C4-C5-S7-C8 179°; C5-S7-C8-C9 80° | 0.22
5: C3-C4-C5-O6 96°; C4-C5-S7-C8 177°; C5-S7-C8-C9 180° | 0.98